Geometry (computed, gas phase, Å, at the energy minimum)

**[N-]=[N+]=CBr, CHBrN2**

5
[N-]=[N+]=CBr CHBrN2
C -0.0744 0.2586 0.3997
Br -1.7142 -0.4367 0.9651
H 0.4272 1.0330 0.9461
N 0.4554 -0.2121 -0.6778
N 0.9060 -0.6428 -1.6332

Rotational constants (GHz): 31.509, 2.245, 2.096

**[N-]=[N+]=CC=O, C2H2N2O**

7
[N-]=[N+]=CC=O C2H2N2O
N -1.2962 -0.3156 -1.9902
H -0.8279 -0.6865 1.1826
C 0.1200 -0.1379 1.0398
O 0.8680 0.0936 1.9652
C 0.3851 0.2709 -0.3200
H 1.2574 0.8101 -0.6440
N -0.5064 -0.0348 -1.2332

Rotational constants (GHz): 41.220, 2.676, 2.513

**[N-]=[N+]=CCCl, C2H3ClN2**

8
[N-]=[N+]=CCCl C2H3ClN2
C -0.6666 -0.3655 -0.4918
N 2.3224 1.0644 0.2346
N 1.3552 0.5047 0.4338
C 0.2589 -0.1712 0.6361
H -1.2731 -1.2505 -0.3408
H -0.1422 -0.4394 -1.4385
H -0.0004 -0.3400 1.6663
Cl -1.8541 0.9975 -0.6997

Rotational constants (GHz): 11.668, 1.988, 1.811

**[N-]=[N+]=CCl, CHClN2**

5
[N-]=[N+]=CCl CHClN2
Cl -0.5285 1.4899 -1.0477
N 0.0077 -0.2682 0.7804
N -0.0607 -0.4792 1.8999
C 0.0739 -0.0116 -0.4832
H 0.5076 -0.7309 -1.1493

Rotational constants (GHz): 36.033, 3.291, 3.016